Reaction enthalpies from bond strengths, calculated (gas phase, 298.15 K, bond dissociation enthalpies in kJ/mol, ±2 kJ/mol):

COC(=O)C(C)CCC(F)(F)F + chloromethane, CCl → CCCC(F)(F)F + COC(=O)C(C)Cl
Broken: C-C in COC(=O)C(C)CCC(F)(F)F 347, C-Cl in chloromethane, CCl 350
Formed: C-C in CCCC(F)(F)F 379, C-Cl in COC(=O)C(C)Cl 313
ΔH = 697 - 692 = 5 kJ/mol

O=C(O)c1cccc(C(=O)CCO)c1 + water, O → O=C(CCO)c1cccc(O)c1 + formic acid, O=CO
Broken: C-C in O=C(O)c1cccc(C(=O)CCO)c1 447, O-H in water, O 496
Formed: C-O in O=C(CCO)c1cccc(O)c1 469, C-H in formic acid, O=CO 412
ΔH = 943 - 881 = 62 kJ/mol